Conformers (calculated, gas phase, atoms numbered as in the SMILES, hydrogens last, ±0.1 kcal/mol):

**c1nnc2c(n1)[C@H]1NCCC[C@H]1SC2**

conformer	shape	relative energy (kcal/mol)
1	C5 on C7 equatorial; S13 on C12 axial	0.00
2	C5 on C7 axial; S13 on C12 equatorial	0.47
3	C5 on C7 axial; S13 on C12 equatorial	2.45
4	differs in other angles	3.57
5	differs in other angles	4.93

**c1nnc2c(n1)[C@H]1NCCC[C@@H]1SC2**

conformer	shape	relative energy (kcal/mol)
1	C5 on C7 equatorial; S13 on C12 equatorial	0.00
2	C5 on C7 equatorial; S13 on C12 equatorial	2.84
3	C5 on C7 equatorial; S13 on C12 equatorial	4.46
4	differs in other angles	7.96